One bond to hydrogen stretched or pressed: calculated positions (Å) and forces (eV/Å, ±0.009); atoms in the order of the SMILES, hydrogens last

| molecule | bond | relaxed length (Å) | length (Å) | force on H, away from its neighbour (eV/Å) | energy above the relaxed shape (eV) |
| --- | --- | --- | --- | --- | --- |
| CN(C)[C@@H](F)CS(C)(=O)=O | C3–H16 | 1.088 | 1.306 | -3.987 | 0.533 |
| C=C[C@@H](CN)SC#N | C4–H13 | 1.096 | 1.425 | -4.126 | 0.930 |

## CN(C)[C@@H](F)CS(C)(=O)=O

atom x y z Fx Fy Fz
C1 0.706 1.961 -1.190 0.081 0.038 -0.041
N2 1.036 0.543 -1.219 0.101 -0.239 0.022
C3 2.475 0.333 -1.297 0.540 -3.330 -0.177
C4 0.431 -0.239 -0.218 -0.012 -0.009 0.028
F5 0.843 0.161 1.090 -0.010 -0.003 -0.018
C6 -1.080 -0.172 -0.231 0.005 0.017 0.005
S7 -1.865 -1.478 0.695 0.052 -0.003 0.006
C8 -1.624 -1.057 2.390 -0.012 0.019 0.007
O9 -1.150 -2.692 0.427 -0.003 -0.007 0.001
O10 -3.266 -1.387 0.411 -0.040 0.002 -0.004
H11 1.165 2.438 -2.054 -0.014 -0.003 0.015
H12 1.070 2.458 -0.285 -0.004 0.003 0.005
H13 -0.369 2.105 -1.265 -0.001 -0.015 -0.003
H14 2.852 0.801 -2.204 0.026 -0.170 -0.043
H15 3.007 0.754 -0.438 0.032 -0.209 0.029
H16 2.724 -0.948 -1.358 -0.732 3.915 0.187
H17 0.767 -1.269 -0.318 0.004 0.011 -0.014
H18 -1.456 0.774 0.151 -0.012 0.008 0.006
H19 -1.451 -0.326 -1.244 -0.006 -0.008 -0.005
H20 -0.561 -1.015 2.604 -0.002 -0.004 -0.001
H21 -2.109 -0.105 2.590 0.009 -0.014 0.002
H22 -2.107 -1.853 2.953 0.000 0.002 -0.006

## C=C[C@@H](CN)SC#N

atom x y z Fx Fy Fz
C1 0.694 -2.292 1.068 -0.008 0.036 -0.026
C2 0.766 -1.010 0.714 -0.009 -0.052 0.024
C3 -0.092 -0.406 -0.347 0.210 0.332 0.140
C4 -0.974 0.718 0.176 1.657 2.424 0.948
N5 -1.877 1.191 -0.862 0.374 0.012 0.397
S6 0.934 0.164 -1.771 0.008 -0.006 -0.015
C7 1.844 1.335 -0.964 0.028 0.026 0.010
N8 2.464 2.146 -0.407 0.008 -0.020 -0.032
H9 0.013 -2.974 0.577 -0.012 -0.009 0.002
H10 1.316 -2.690 1.855 0.010 -0.003 0.002
H11 1.456 -0.340 1.214 -0.009 0.020 -0.010
H12 -0.720 -1.164 -0.819 -0.040 0.034 0.015
H13 -0.140 1.726 0.741 -2.367 -3.007 -1.548
H14 -1.571 0.298 0.987 0.158 0.260 0.118
H15 -2.558 1.825 -0.469 -0.016 -0.007 0.018
H16 -1.365 1.707 -1.565 0.009 -0.035 -0.043